Geometry (calculated, gas phase, Å, at the energy minimum):

C#Cc1cnc(N(C)C)cc1Br, C9H9BrN2:

Rotational constants (GHz): 1.173, 0.427, 0.314

21
C#Cc1cnc(N(C)C)cc1Br C9H9BrN2
C -3.046 -1.581 3.484
C -2.299 -1.227 2.604
C -1.431 -0.777 1.570
C -1.285 0.587 1.305
N -0.504 1.104 0.366
C 0.201 0.264 -0.408
N 0.959 0.821 -1.398
C 1.927 -0.000 -2.091
C 1.202 2.253 -1.371
C 0.153 -1.134 -0.220
C -0.668 -1.633 0.765
Br -0.742 -3.494 1.026
H -3.700 -1.899 4.256
H -1.841 1.293 1.908
H 2.705 -0.384 -1.423
H 2.400 0.601 -2.862
H 1.441 -0.844 -2.579
H 1.571 2.555 -2.348
H 1.938 2.528 -0.610
H 0.279 2.777 -1.155
H 0.739 -1.811 -0.819

C#Cc1cnc(N(C)CC)c2c(F)cc(Cl)c(O)c12, C14H12ClFN2O:

Rotational constants (GHz): 0.484, 0.282, 0.185

31
C#Cc1cnc(N(C)CC)c2c(F)cc(Cl)c(O)c12 C14H12ClFN2O
C -2.739 3.419 -2.580
C -1.972 2.680 -2.006
C -1.043 1.806 -1.366
C 0.153 1.574 -2.005
N 1.075 0.684 -1.603
C 0.872 0.014 -0.484
N 1.767 -0.991 -0.192
C 2.913 -1.079 -1.085
C 1.230 -2.311 0.162
C 2.107 -3.078 1.135
C -0.223 0.343 0.406
C -0.310 -0.065 1.753
F 0.714 -0.716 2.326
C -1.387 0.215 2.542
C -2.444 0.958 2.009
Cl -3.809 1.288 3.002
C -2.396 1.467 0.726
O -3.443 2.214 0.325
C -1.255 1.196 -0.085
H -3.415 4.069 -3.079
H 0.369 2.096 -2.928
H 3.625 -1.778 -0.656
H 2.626 -1.421 -2.083
H 3.381 -0.106 -1.183
H 1.115 -2.886 -0.765
H 0.235 -2.187 0.577
H 1.629 -4.025 1.381
H 3.081 -3.307 0.706
H 2.254 -2.512 2.050
H -1.411 -0.118 3.568
H -3.297 2.556 -0.567

C#Cc1cnc(N(CC)c2ccccc2)c(O[C@H](C)CO)n1, C17H19N3O2:

Rotational constants (GHz): 0.387, 0.251, 0.177

41
C#Cc1cnc(N(CC)c2ccccc2)c(O[C@H](C)CO)n1 C17H19N3O2
C 3.824 -1.306 -4.345
C 3.281 -0.934 -3.333
C 2.662 -0.500 -2.120
C 3.370 -0.419 -0.941
N 2.787 -0.063 0.217
C 1.502 0.238 0.198
N 0.882 0.644 1.361
C 1.727 0.909 2.531
C 2.081 -0.340 3.322
C -0.436 0.194 1.648
C -1.348 1.070 2.231
C -2.630 0.634 2.543
C -3.015 -0.675 2.268
C -2.102 -1.553 1.692
C -0.813 -1.123 1.392
C 0.795 0.241 -1.054
O -0.461 0.712 -1.033
C -1.194 0.755 -2.282
C -2.202 1.868 -2.125
C -1.827 -0.605 -2.512
O -2.783 -0.936 -1.525
N 1.351 -0.146 -2.167
H 4.294 -1.633 -5.239
H 4.423 -0.658 -0.909
H 1.179 1.610 3.160
H 2.627 1.402 2.174
H 2.655 -1.029 2.707
H 1.180 -0.844 3.673
H 2.679 -0.071 4.192
H -1.056 2.095 2.412
H -3.335 1.323 2.985
H -4.016 -1.008 2.500
H -2.388 -2.574 1.483
H -0.094 -1.807 0.960
H -0.492 0.959 -3.089
H -1.696 2.816 -1.957
H -2.805 1.946 -3.028
H -2.864 1.663 -1.287
H -2.357 -0.589 -3.464
H -1.039 -1.359 -2.575
H -2.346 -0.908 -0.667

C#Cc1cnc(N)c(C(C)=O)c1, C9H8N2O:

Rotational constants (GHz): 1.619, 0.689, 0.485

20
C#Cc1cnc(N)c(C(C)=O)c1 C9H8N2O
C -1.008 -3.493 2.150
C -0.826 -2.367 1.752
C -0.609 -1.035 1.293
C -0.958 0.069 2.083
N -0.781 1.329 1.726
C -0.228 1.585 0.525
N -0.076 2.883 0.220
C 0.168 0.546 -0.364
C 0.778 0.839 -1.674
C 1.166 -0.314 -2.566
O 0.976 1.987 -2.052
C -0.039 -0.764 0.054
H -1.166 -4.482 2.500
H -1.401 -0.095 3.057
H -0.370 3.557 0.901
H 0.343 3.131 -0.660
H 1.606 0.091 -3.472
H 1.886 -0.964 -2.071
H 0.295 -0.916 -2.821
H 0.246 -1.589 -0.582

C#Cc1cnc(/N=N/[C@]2(C(C)(C)C)C[C@@H](N)C[C@@H]2F)cc1NO, C16H22FN5O:

Rotational constants (GHz): 0.469, 0.136, 0.127

45
C#Cc1cnc(/N=N/[C@]2(C(C)(C)C)C[C@@H](N)C[C@@H]2F)cc1NO C16H22FN5O
C -7.050 -0.145 1.926
C -5.928 -0.002 1.503
C -4.590 0.116 1.027
C -4.101 1.322 0.525
N -2.866 1.495 0.062
C -2.061 0.438 0.130
N -0.750 0.678 -0.397
N 0.123 0.008 0.175
C 1.483 0.167 -0.392
C 2.457 0.175 0.822
C 3.918 0.133 0.366
C 2.227 1.453 1.629
C 2.208 -1.029 1.735
C 1.625 1.382 -1.327
C 1.455 0.838 -2.748
N 1.958 1.655 -3.840
C 2.175 -0.500 -2.654
C 1.713 -1.071 -1.331
F 0.512 -1.751 -1.541
C -2.420 -0.819 0.600
C -3.721 -0.991 1.050
N -4.219 -2.224 1.451
O -3.216 -3.096 1.929
H -8.044 -0.248 2.287
H -4.756 2.183 0.497
H 4.195 0.999 -0.233
H 4.563 0.126 1.245
H 4.144 -0.767 -0.209
H 1.195 1.514 1.977
H 2.879 1.461 2.504
H 2.443 2.345 1.041
H 2.927 -1.010 2.555
H 2.335 -1.976 1.208
H 1.205 -1.009 2.153
H 2.631 1.797 -1.242
H 0.910 2.163 -1.084
H 0.394 0.658 -2.931
H 2.915 1.932 -3.656
H 1.418 2.507 -3.921
H 1.966 -1.180 -3.478
H 3.254 -0.323 -2.615
H 2.395 -1.797 -0.899
H -1.705 -1.624 0.609
H -4.931 -2.141 2.167
H -3.266 -3.842 1.326

C#Cc1cnc(NC(=O)Nc2nn[nH]c2OC)c(OC)c1N, C12H13N7O3:

Rotational constants (GHz): 0.570, 0.136, 0.122

35
C#Cc1cnc(NC(=O)Nc2nn[nH]c2OC)c(OC)c1N C12H13N7O3
C -0.817 -4.448 3.872
C -0.748 -3.495 3.131
C -0.719 -2.339 2.300
C 0.227 -2.176 1.298
N 0.320 -1.099 0.516
C -0.571 -0.124 0.702
N -0.514 1.027 -0.059
C 0.227 1.349 -1.196
O 0.008 2.398 -1.772
N 1.194 0.458 -1.546
C 1.796 0.514 -2.807
N 1.519 -0.427 -3.754
N 2.196 -0.176 -4.831
N 2.911 0.941 -4.588
C 2.702 1.403 -3.340
O 3.350 2.502 -2.951
C 3.229 2.835 -1.565
C -1.587 -0.201 1.660
O -2.482 0.833 1.804
C -3.672 0.625 1.030
C -1.667 -1.309 2.492
N -2.663 -1.406 3.422
H -0.856 -5.299 4.505
H 0.955 -2.957 1.126
H -1.175 1.745 0.187
H 1.211 -0.413 -1.022
H 3.504 1.335 -5.296
H 3.562 2.002 -0.948
H 3.879 3.689 -1.417
H 2.199 3.096 -1.333
H -3.432 0.584 -0.033
H -4.162 -0.301 1.328
H -4.321 1.472 1.229
H -3.069 -0.535 3.718
H -2.534 -2.099 4.139